Computed conformers (isolated molecules, atoms numbered as in the SMILES, hydrogens last, ±0.1 kcal/mol):

CCC[Si@](C)(CC=O)[C@H]1CN[C@H]2O[C@@H](O)C[C@H]21

conformer: shape | energy above the lowest (kcal/mol)
1: C1-C2-C3-Si4 179°; C2-C3-Si4-C5 54°; C3-Si4-C6-C7 83°; Si4-C6-C7-O8 -98°; C3-Si4-C9-C10 -174° | 0.00
2: C1-C2-C3-Si4 65°; C2-C3-Si4-C5 31°; C3-Si4-C6-C7 -78°; Si4-C6-C7-O8 -104°; C3-Si4-C9-C10 58°; hydrogen bond O15-H···O8 2.01 Å | 1.42
3: C1-C2-C3-Si4 179°; C2-C3-Si4-C5 177°; C3-Si4-C6-C7 167°; Si4-C6-C7-O8 95°; C3-Si4-C9-C10 -172° | 2.05
4: C1-C2-C3-Si4 -177°; C2-C3-Si4-C5 57°; C3-Si4-C6-C7 169°; Si4-C6-C7-O8 96°; C3-Si4-C9-C10 -172° | 2.34
5: C1-C2-C3-Si4 176°; C2-C3-Si4-C5 -57°; C3-Si4-C6-C7 177°; Si4-C6-C7-O8 -79°; C3-Si4-C9-C10 176° | 3.24

CCC[Si@](C)(CCO)CNc1cc(S(C)(=O)=O)[nH]c1Cl

1: C1-C2-C3-Si4 -180°; C2-C3-Si4-C5 176°; C3-Si4-C6-C7 157°; Si4-C6-C7-O8 59°; C6-C7-O8-H35 178°; hydrogen bond N10-H···O8 1.99 Å | 0.00
2: C1-C2-C3-Si4 68°; C2-C3-Si4-C5 -72°; C3-Si4-C6-C7 -64°; Si4-C6-C7-O8 -68°; C6-C7-O8-H35 71° | 0.08
3: C1-C2-C3-Si4 -69°; C2-C3-Si4-C5 -41°; C3-Si4-C6-C7 170°; Si4-C6-C7-O8 59°; C6-C7-O8-H35 176°; hydrogen bond N10-H···O8 2.16 Å | 1.21
4: C1-C2-C3-Si4 -179°; C2-C3-Si4-C5 67°; C3-Si4-C6-C7 -57°; Si4-C6-C7-O8 -178°; C6-C7-O8-H35 -56° | 3.42
5: C1-C2-C3-Si4 -64°; C2-C3-Si4-C5 -39°; C3-Si4-C6-C7 -60°; Si4-C6-C7-O8 -175°; C6-C7-O8-H35 -56° | 3.71

CCC[Si@](C)(c1cnc(CN)[nH]1)[C@H](NO)C(C)=O

1: C1-C2-C3-Si4 177°; C2-C3-Si4-C5 -63°; C3-Si4-C6-C7 84°; N8-C9-C10-N11 -159°; C9-C10-N11-H32 73°; hydrogen bond O15-H···O18 2.02 Å | 0.00
2: C1-C2-C3-Si4 66°; C2-C3-Si4-C5 36°; C3-Si4-C6-C7 -14°; N8-C9-C10-N11 155°; C9-C10-N11-H32 165° | 0.07
3: C1-C2-C3-Si4 177°; C2-C3-Si4-C5 59°; C3-Si4-C6-C7 105°; N8-C9-C10-N11 42°; C9-C10-N11-H32 -53°; hydrogen bond N12-H···O18 2.04 Å | 2.60
4: C1-C2-C3-Si4 -177°; C2-C3-Si4-C5 -175°; C3-Si4-C6-C7 -175°; N8-C9-C10-N11 -158°; C9-C10-N11-H32 79° | 2.94

CCC[Si@](C)(c1cnc(CN)[nH]1)[C@@H](NO)C(C)=O

1: C1-C2-C3-Si4 -178°; C2-C3-Si4-C5 -57°; C3-Si4-C6-C7 124°; N8-C9-C10-N11 152°; C9-C10-N11-H32 -75°; hydrogen bond N12-H···O15 2.29 Å; hydrogen bond O15-H···O18 1.97 Å | 0.00
2: C1-C2-C3-Si4 -177°; C2-C3-Si4-C5 -172°; C3-Si4-C6-C7 20°; N8-C9-C10-N11 -51°; C9-C10-N11-H32 48°; hydrogen bond N12-H···O18 2.00 Å | 2.05
3: C1-C2-C3-Si4 -84°; C2-C3-Si4-C5 48°; C3-Si4-C6-C7 16°; N8-C9-C10-N11 -157°; C9-C10-N11-H32 75°; hydrogen bond N12-H···O18 2.12 Å | 2.42
4: C1-C2-C3-Si4 -173°; C2-C3-Si4-C5 172°; C3-Si4-C6-C7 96°; N8-C9-C10-N11 40°; C9-C10-N11-H32 -52°; hydrogen bond N12-H···O18 1.98 Å | 2.84
5: C1-C2-C3-Si4 73°; C2-C3-Si4-C5 58°; C3-Si4-C6-C7 129°; N8-C9-C10-N11 156°; C9-C10-N11-H32 165° | 2.98

CCC[Si@](C)(c1nnno1)[C@@H](/C=N/c1ncc(NO)s1)C(F)F

1: C1-C2-C3-Si4 176°; C2-C3-Si4-C5 -52°; C3-Si4-C6-N7 -131°; C3-Si4-C11-C12 -52°; Si4-C11-C12-N13 -78° | 0.00
2: C1-C2-C3-Si4 179°; C2-C3-Si4-C5 49°; C3-Si4-C6-N7 -103°; C3-Si4-C11-C12 35°; Si4-C11-C12-N13 -94° | 0.57
3: C1-C2-C3-Si4 -54°; C2-C3-Si4-C5 -179°; C3-Si4-C6-N7 -129°; C3-Si4-C11-C12 56°; Si4-C11-C12-N13 -99° | 1.10
4: C1-C2-C3-Si4 174°; C2-C3-Si4-C5 -60°; C3-Si4-C6-N7 -171°; C3-Si4-C11-C12 -90°; Si4-C11-C12-N13 31° | 2.07

CCC[Si@](CC)(COC(F)(F)F)Oc1ncc([P@](C)CS)n1C#N

1: C1-C2-C3-Si4 67°; C2-C3-Si4-C5 165°; C3-Si4-C5-C6 -72°; C3-Si4-C7-O8 -75°; Si4-C7-O8-C9 -174° | 0.00
2: C1-C2-C3-Si4 -179°; C2-C3-Si4-C5 55°; C3-Si4-C5-C6 168°; C3-Si4-C7-O8 70°; Si4-C7-O8-C9 178° | 0.00
3: C1-C2-C3-Si4 -64°; C2-C3-Si4-C5 -42°; C3-Si4-C5-C6 -62°; C3-Si4-C7-O8 -55°; Si4-C7-O8-C9 -176° | 0.04
4: C1-C2-C3-Si4 -67°; C2-C3-Si4-C5 80°; C3-Si4-C5-C6 49°; C3-Si4-C7-O8 -44°; Si4-C7-O8-C9 -126° | 0.55
5: C1-C2-C3-Si4 179°; C2-C3-Si4-C5 -73°; C3-Si4-C5-C6 164°; C3-Si4-C7-O8 171°; Si4-C7-O8-C9 114° | 1.68